Tautomeric equilibria, calculated (isolated molecules, 298.15 K, from a machine-learned potential, ±3 kJ/mol)

tautomer A	tautomer B	ΔH (A to B) (kJ/mol)	ΔG (A to B) (kJ/mol)	B at equilibrium (%)
CC(=O)Nc1cccc(S(C)(=O)=O)c1	CC(O)=Nc1cccc(S(C)(=O)=O)c1	39.3	41.5	<1
CC(=O)Nc1cccc(S(C)(=O)=O)c1	C=C(O)Nc1cccc(S(C)(=O)=O)c1	101.0	103.1	<1